## Calculated geometry (gas phase, Å, at the energy minimum)

### C[Si](C)(C)N1CCC[C@H]1[C@H](Cl)c1ncc(S)o1, C11H19ClN2OSSi

36
C[Si](C)(C)N1CCC[C@H]1[C@H](Cl)c1ncc(S)o1 C11H19ClN2OSSi
H -4.7268 -0.1609 3.0748
C -2.3113 0.0951 -0.2925
H 2.4828 0.1399 -1.7134
C -3.4294 -1.6050 0.2800
C 2.0560 -2.3308 -0.0653
H -3.9404 -2.5461 0.1905
H 0.0637 3.2887 -1.4808
O -2.5612 0.2747 1.0217
H -0.7085 -1.7764 1.5528
H 2.4933 -2.9441 0.7244
H -1.5185 0.8649 -2.0531
C -0.1256 1.3488 -0.4583
H 0.2927 1.5688 -3.2082
H 1.5133 2.7048 -0.6536
C 0.6488 2.4033 -1.2468
C 1.4107 0.2295 -1.9149
C -3.2946 -0.8305 1.3833
H -0.2068 1.6030 0.6011
H 3.2188 -0.3123 2.2405
C 1.0992 1.6210 -2.4766
S -3.7312 -1.0572 3.0459
C -1.5509 1.1498 -1.0054
H 1.1442 -0.5626 -2.6155
H 0.5759 -1.7158 2.7609
H 1.2732 -2.9144 -0.5514
H 1.9597 2.0655 -2.9714
H 3.5048 0.5015 0.7041
Cl -2.4916 2.6817 -0.9121
H 2.3505 1.1711 1.8564
C 2.7353 0.2409 1.4331
Si 1.3581 -0.7586 0.6506
N 0.6330 0.1175 -0.6610
N -2.7951 -0.9965 -0.7916
C 0.0941 -1.1571 1.9559
H 2.8375 -2.1362 -0.8005
H -0.3537 -0.2662 2.3964

Rotational constants (GHz): 0.432, 0.290, 0.209

### C[Si](C)(C)N1CCC[C@H]1[C@@H](Cl)c1ncc(S)o1, C11H19ClN2OSSi

36
C[Si](C)(C)N1CCC[C@H]1[C@@H](Cl)c1ncc(S)o1 C11H19ClN2OSSi
O 2.5545 -0.3888 -1.0424
H -1.7370 -1.2385 -1.2399
H -0.0410 -1.1596 -1.7232
H -0.9950 2.3096 -1.3338
H -0.0482 2.5167 1.5526
C 2.7155 1.6952 -1.7296
H -0.2345 -3.4646 -0.9547
Si -1.6142 0.8695 0.5667
H 2.8819 2.5862 -2.3069
H -1.2757 -2.9699 0.3891
H 2.2986 -0.7698 -4.0276
H -1.6766 2.6953 2.2059
C -3.2290 0.1251 1.1509
H 1.5083 0.8563 1.8269
C 0.5019 -0.9344 1.1494
N -0.4577 -0.3641 0.2035
C 1.7390 -0.0268 1.2405
H -3.0923 -0.4306 2.0803
H -0.6431 1.4041 2.7977
C -0.9219 1.9666 1.9046
C 2.8738 0.4081 -2.1190
H -2.6507 2.6432 -0.8108
H -3.6393 -0.5642 0.4102
S 3.4768 -0.3218 -3.5716
C 2.2073 0.4823 -0.0724
C -1.9219 1.8503 -0.9872
H 0.9258 -3.0552 1.4609
Cl 3.0693 -0.8535 2.1195
N 2.2903 1.7294 -0.4118
H -2.3082 1.2216 -1.7909
H 0.0871 -0.9851 2.1618
C 0.7853 -2.3586 0.6388
H 1.6906 -2.3701 0.0345
C -0.7129 -1.3256 -0.8731
H -3.9796 0.8967 1.3315
C -0.4271 -2.6751 -0.2304

Rotational constants (GHz): 0.446, 0.262, 0.231

### C=C[C@H](CF)OC(=O)CCC#N, C8H10FNO2

22
C=C[C@H](CF)OC(=O)CCC#N C8H10FNO2
H -3.1473 -0.3459 -0.5436
H 1.0817 -3.7392 -1.0444
C 1.6370 2.3046 1.4599
C 0.7908 1.8557 0.2740
H -3.0443 -2.0917 -0.9081
O 0.5384 -0.2470 1.4157
C 0.4221 -3.0774 -0.5025
H -0.1486 -1.9527 -2.1905
C 2.2029 3.6326 1.2276
N 2.6397 4.6827 1.0217
H 2.4466 1.5995 1.6365
H -0.0321 2.5440 0.0876
H -1.2716 -1.4845 0.6395
C 0.2333 0.4763 0.5026
H 0.3345 -3.2204 0.5661
H 1.3852 1.8297 -0.6397
C -2.5533 -1.1254 -1.0182
H 1.0368 2.3320 2.3677
O -0.6529 0.1613 -0.4548
C -0.2501 -2.1120 -1.1249
F -2.4712 -0.8361 -2.3676
C -1.1776 -1.1861 -0.4048

Rotational constants (GHz): 1.836, 0.385, 0.343